Conformers, computed (gas phase, atoms numbered as in the SMILES, hydrogens last, from a machine-learned potential, ±0.4 kJ/mol)

Cc1nc(/N=C/[C@H]2CCNC[C@H](NN)CN2)cc2ccccc12

conformer,shape,relative energy (kJ/mol)
1,N3-C4-N5-C6 -12°; N5-C6-C7-C8 -131°; C11-C12-N13-N14 50°; C12-N13-N14-H38 150°,0.00
2,N3-C4-N5-C6 -13°; N5-C6-C7-C8 -111°; C11-C12-N13-N14 -62°; C12-N13-N14-H38 -77°,1.22
3,N3-C4-N5-C6 -9°; N5-C6-C7-C8 7°; C11-C12-N13-N14 50°; C12-N13-N14-H38 -90°,4.13
4,N3-C4-N5-C6 15°; N5-C6-C7-C8 -127°; C11-C12-N13-N14 58°; C12-N13-N14-H38 -34°,6.04
5,N3-C4-N5-C6 -13°; N5-C6-C7-C8 -136°; C11-C12-N13-N14 166°; C12-N13-N14-H38 30°; hydrogen bond N16-H···N5 2.13 Å,6.23

Cc1nc(/N=C/[C@H]2CCNC[C@@H](NN)CN2)cc2ccccc12

conformer,shape,relative energy (kJ/mol)
1,N3-C4-N5-C6 11°; N5-C6-C7-C8 -134°; C11-C12-N13-N14 -78°; C12-N13-N14-H38 89°,0.00
2,N3-C4-N5-C6 10°; N5-C6-C7-C8 -134°; C11-C12-N13-N14 -78°; C12-N13-N14-H38 -29°,3.91
3,N3-C4-N5-C6 13°; N5-C6-C7-C8 -134°; C11-C12-N13-N14 -74°; C12-N13-N14-H38 -82°,5.13
4,N3-C4-N5-C6 2°; N5-C6-C7-C8 -136°; C11-C12-N13-N14 -174°; C12-N13-N14-H38 84°,6.28
5,N3-C4-N5-C6 -9°; N5-C6-C7-C8 -138°; C11-C12-N13-N14 -174°; C12-N13-N14-H38 86°,11.58

Cc1nc(/N=C\[C@H]2CCNC[C@H](NN)CN2)cc2ccccc12

conformer,shape,relative energy (kJ/mol)
1,N3-C4-N5-C6 -84°; N5-C6-C7-C8 -111°; C11-C12-N13-N14 159°; C12-N13-N14-H38 88°,0.00
2,N3-C4-N5-C6 -57°; N5-C6-C7-C8 -162°; C11-C12-N13-N14 175°; C12-N13-N14-H38 -151°; hydrogen bond N16-H···N3 2.25 Å,6.92
3,N3-C4-N5-C6 52°; N5-C6-C7-C8 141°; C11-C12-N13-N14 171°; C12-N13-N14-H38 31°; hydrogen bond N16-H···N3 2.18 Å,8.06
4,N3-C4-N5-C6 -54°; N5-C6-C7-C8 -157°; C11-C12-N13-N14 172°; C12-N13-N14-H38 32°; hydrogen bond N16-H···N3 2.18 Å,8.09
5,N3-C4-N5-C6 -51°; N5-C6-C7-C8 -41°; C11-C12-N13-N14 -172°; C12-N13-N14-H38 -77°; hydrogen bond N16-H···N3 2.24 Å,8.28

Cc1nc(/N=C\[C@H]2CCNC[C@@H](NN)CN2)cc2ccccc12

conformer,shape,relative energy (kJ/mol)
1,N3-C4-N5-C6 -79°; N5-C6-C7-C8 -118°; C11-C12-N13-N14 -178°; C12-N13-N14-H38 153°; hydrogen bond N16-H···N3 2.22 Å,0.00
2,N3-C4-N5-C6 52°; N5-C6-C7-C8 139°; C11-C12-N13-N14 -57°; C12-N13-N14-H38 -156°; hydrogen bond N16-H···N3 2.25 Å,7.20
3,N3-C4-N5-C6 55°; N5-C6-C7-C8 143°; C11-C12-N13-N14 -75°; C12-N13-N14-H38 -87°,7.63
4,N3-C4-N5-C6 55°; N5-C6-C7-C8 70°; C11-C12-N13-N14 -175°; C12-N13-N14-H38 -92°,9.51
5,N3-C4-N5-C6 51°; N5-C6-C7-C8 139°; C11-C12-N13-N14 -65°; C12-N13-N14-H38 34°; hydrogen bond N16-H···N3 2.25 Å,11.20

C[C@H](CCl)c1ccccc1

conformer,shape,relative energy (kJ/mol)
1,C1-C2-C3-Cl4 63°; C1-C2-C5-C6 57°,0.00
2,C1-C2-C3-Cl4 173°; C1-C2-C5-C6 -122°,2.04

CCc1cc(O)ccc1C1CC1

conformer,shape,relative energy (kJ/mol)
1,C1-C2-C3-C4 -93°; C4-C5-O6-H19 180°; C8-C9-C10-C11 -105°,0.00
2,C1-C2-C3-C4 82°; C4-C5-O6-H19 -180°; C8-C9-C10-C11 -29°,1.08
3,C1-C2-C3-C4 -1°; C4-C5-O6-H19 -179°; C8-C9-C10-C11 -30°,1.54
4,C1-C2-C3-C4 82°; C4-C5-O6-H19 179°; C8-C9-C10-C11 -153°,16.52